Calculated conformers (isolated molecules, atoms numbered as in the SMILES, hydrogens last, from a machine-learned potential, ±0.1 kcal/mol):

CCc1cccc(C2CC2)c1:

| conformer | shape | energy above the lowest (kcal/mol) |
| --- | --- | --- |
| 1 | C1-C2-C3-C4 -90°; C6-C7-C8-C9 -145° | 0.00 |
| 2 | C1-C2-C3-C4 -90°; C6-C7-C8-C9 -35° | 0.01 |
| 3 | C1-C2-C3-C4 90°; C6-C7-C8-C9 -55° | 0.96 |
| 4 | C1-C2-C3-C4 89°; C6-C7-C8-C9 56° | 0.97 |

CCc1cccc(CO)c1:

| conformer | shape | energy above the lowest (kcal/mol) |
| --- | --- | --- |
| 1 | C1-C2-C3-C4 88°; C6-C7-C8-O9 124°; C7-C8-O9-H21 -53° | 0.00 |
| 2 | C1-C2-C3-C4 90°; C6-C7-C8-O9 117°; C7-C8-O9-H21 -52° | 0.03 |
| 3 | C1-C2-C3-C4 79°; C6-C7-C8-O9 68°; C7-C8-O9-H21 51° | 0.20 |
| 4 | C1-C2-C3-C4 84°; C6-C7-C8-O9 9°; C7-C8-O9-H21 -177° | 1.10 |
| 5 | C1-C2-C3-C4 89°; C6-C7-C8-O9 29°; C7-C8-O9-H21 -173° | 1.14 |

CCc1cccc(C[S@@](C)=O)c1:

| conformer | shape | energy above the lowest (kcal/mol) |
| --- | --- | --- |
| 1 | C1-C2-C3-C4 -94°; C6-C7-C8-S9 108°; C7-C8-S9-C10 -55° | 0.00 |
| 2 | C1-C2-C3-C4 95°; C6-C7-C8-S9 109°; C7-C8-S9-C10 -52° | 0.25 |
| 3 | C1-C2-C3-C4 89°; C6-C7-C8-S9 -69°; C7-C8-S9-C10 -52° | 0.44 |
| 4 | C1-C2-C3-C4 89°; C6-C7-C8-S9 -108°; C7-C8-S9-C10 67° | 0.44 |
| 5 | C1-C2-C3-C4 -91°; C6-C7-C8-S9 -109°; C7-C8-S9-C10 67° | 0.48 |

CCc1cccc(CS)c1:

| conformer | shape | energy above the lowest (kcal/mol) |
| --- | --- | --- |
| 1 | C1-C2-C3-C4 -91°; C6-C7-C8-S9 111°; C7-C8-S9-H21 -54° | 0.00 |
| 2 | C1-C2-C3-C4 90°; C6-C7-C8-S9 -99°; C7-C8-S9-H21 55° | 0.03 |
| 3 | C1-C2-C3-C4 91°; C6-C7-C8-S9 72°; C7-C8-S9-H21 56° | 0.09 |
| 4 | C1-C2-C3-C4 90°; C6-C7-C8-S9 81°; C7-C8-S9-H21 54° | 0.12 |
| 5 | C1-C2-C3-C4 91°; C6-C7-C8-S9 90°; C7-C8-S9-H21 -180° | 0.61 |